## Bonds broken and formed (computed, gas phase, 298.15 K, bond dissociation enthalpies in kJ/mol, machine-learned potential, ±2 kJ/mol)

CN(C)CCCCCC(F)(F)F + hydrogen, [H][H] -> CCCCC(F)(F)F + trimethylamine, CN(C)C
Broken: C-C in CN(C)CCCCCC(F)(F)F 337.1, H-H in hydrogen, [H][H] 435.4
Formed: C-H in CCCCC(F)(F)F 424.8, C-H in trimethylamine, CN(C)C 386.8
ΔH = 772.5 - 811.6 = -39.1 kJ/mol